Bonds broken and formed (computed, isolated molecules, 298.15 K, bond dissociation enthalpies in kJ/mol, machine-learned potential, ±3 kJ/mol)

C=CCOC(=O)c1cccc(N)c1 + chloromethane, CCl → COC(=O)c1cccc(N)c1 + C=CCCl; broken O-C in C=CCOC(=O)c1cccc(N)c1 308, C-Cl in chloromethane, CCl 350; formed O-C in COC(=O)c1cccc(N)c1 365, C-Cl in C=CCCl 290; ΔH 658 - 655 = 3 kJ/mol